Deprotonation enthalpies, computed (isolated molecules, 298.15 K, ±0.02 eV):

O=C(O)CN(CCO)C(=O)O:

ion formed	atom	deprotonation enthalpy (eV)
O=C(O)CN(CCO)C(=O)[O-]	O	13.865
O=C([O-])CN(CCO)C(=O)O	O	14.201
O=C(O)[CH-]N(CCO)C(=O)O	C	15.136

CCC(=O)C=CCC(C)=O:

ion formed	atom	deprotonation enthalpy (eV)
CCC(=O)C=C[CH-]C(C)=O	C	14.541
C[CH-]C(=O)C=CCC(C)=O	C	15.358
[CH2-]C(=O)CC=CC(=O)CC	C	15.486

CC(=O)OCNc1cccc(C(N)=O)c1:

ion formed	atom	deprotonation enthalpy (eV)
CC(=O)OC[N-]c1cccc(C(N)=O)c1	N	15.253
CC(=O)OCNc1cccc(C([NH-])=O)c1	N	15.358
[CH2-]C(=O)OCNc1cccc(C(N)=O)c1	C	15.655

NC(=O)C1COC(C2CC2)C1:

ion formed	atom	deprotonation enthalpy (eV)
[NH-]C(=O)C1COC(C2CC2)C1	N	15.455
NC(=O)[C-]1COC(C2CC2)C1	C	16.086

CSc1cccc(S(=O)(=O)NCCO)c1:

ion formed	atom	deprotonation enthalpy (eV)
CSc1cccc(S(=O)(=O)[N-]CCO)c1	N	14.534

CC(=O)NC=Cc1ccco1:

ion formed	atom	deprotonation enthalpy (eV)
CC(=O)[N-]C=Cc1ccco1	N	15.104
[CH2-]C(=O)NC=Cc1ccco1	C	15.802